Bond strengths of CC(F)(c1cccc(F)c1)c1cncc(C=O)n1 (computed, gas phase, 298.15 K, machine-learned potential, ±0.7 kcal/mol)

bond: radicals formed; bond dissociation enthalpy (kcal/mol)
C-C: [CH3] + O=Cc1cncc([C](F)c2cccc(F)c2)n1; 74.2
C-C: C[C](F)c1cccc(F)c1 + O=Cc1cnc[c]n1; 87.6
C-C: C[C](F)c1cncc(C=O)n1 + Fc1c[c]ccc1; 89.9
C-C: CC(F)(c1cccc(F)c1)c1cnc[c]n1 + [CH]=O; 92.8
C-H: CC(F)(c1cccc(F)c1)c1cncc([C]=O)n1 + [H]; 92.8
C-F: C[C](c1cccc(F)c1)c1cncc(C=O)n1 + [F]; 98.3
C-H: [CH2]C(F)(c1cccc(F)c1)c1cncc(C=O)n1 + [H]; 103.9
C-H: CC(F)(c1cccc(F)c1)c1[c]ncc(C=O)n1 + [H]; 108.8
C-H: CC(F)(c1cccc(F)c1)c1cn[c]c(C=O)n1 + [H]; 109.6
C-H: CC(F)(c1c[c]cc(F)c1)c1cncc(C=O)n1 + [H]; 113.1
C-H: CC(F)(c1[c]ccc(F)c1)c1cncc(C=O)n1 + [H]; 113.8
C-H: CC(F)(c1[c]c(F)ccc1)c1cncc(C=O)n1 + [H]; 115.3
C-H: CC(F)(c1cc[c]c(F)c1)c1cncc(C=O)n1 + [H]; 115.6
C-F: CC(F)(c1c[c]ccc1)c1cncc(C=O)n1 + [F]; 126.4